# Isomers, calculated (isolated molecules, 298.15 K)

## C16H30N2O2S (±4 kJ/mol)

isomer	ΔH relative to the lowest isomer listed (kJ/mol)
CC(C)[C@]1(CSC2CCCCC2)C[C@H](N)[C@@H](C(N)=O)CO1	0
O=S(=O)(NC1CCCCC1)[C@H]1CCN[C@H]2CCCCC[C@H]12	66
COC(=O)C[C@H](C)C[C@@H](C)[C@H]1CC[C@@H]2CCNCN[C@H]2S1	74

## C8H6Cl2F6O2 (±1.2 kJ/mol)

isomer	ΔH relative to the lowest isomer listed (kJ/mol)
COC(=O)[C@H]1C[C@]1(C(F)(F)Cl)C(F)(F)C(F)(F)Cl	0
COC(=O)[C@H]1C[C@@]1(C(F)(F)Cl)C(F)(F)C(F)(F)Cl	3

## C14H11FO3 (±1.2 kJ/mol)

isomer	ΔH relative to the lowest isomer listed (kJ/mol)
O=C(/C=C(\O)c1ccc(F)cc1)Cc1ccco1	0
O=C(/C=C(/O)c1ccc(F)cc1)Cc1ccco1	58

## C12H24N2S2 (±1.1 kJ/mol)

isomer	ΔH relative to the lowest isomer listed (kJ/mol)
CN([C@H]1CCCSCC1)[C@H]1NCCCCS1	0
CN([C@H]1CCCSCC1)[C@@H]1NCCCCS1	5